Calculated reaction energies (isolated molecules, 298.15 K, from a machine-learned potential, ±3 kJ/mol)

reaction	ΔH (kJ/mol)	Gibbs energy of reaction (kJ/mol)
CC(C)(C)C=N + hydrogen ([H][H]) → CC(C)(C)CN	-92.9	-56.1
CC(=O)NCC#CBr + chlorine (ClCl) → O=C(CCl)NCC#CBr + hydrogen chloride (Cl)	-111.6	-105.3
COC(=O)C1CC(C=O)CO1 + water (O) → COC(=O)C1CC(C(O)O)CO1	-35.2	14.9
CC(C)(C)CNC(=O)C(O)CC(N)=O + methane (C) → CCC(O)C(=O)NCC(C)(C)C + formamide (NC=O)	58.4	44.0
C#CCOC(=O)Cc1ccc(N)cc1 + chlorine (ClCl) → C#CCOC(=O)Cc1ccc(N)c(Cl)c1 + hydrogen chloride (Cl)	-127.4	-123.5
2-propargylfuran (C#CCc1ccco1) + hydrogen ([H][H]) → 2-allylfuran (C=CCc1ccco1)	-178.6	-141.1